Torsional energies (computed, isolated molecules, the rest relaxed at each angle, atoms numbered as in the SMILES, hydrogens last, ±0.004 eV)

Cc1ccc(/C=C/C#N)cc1:

C4-C5-C6-C7 angle (degrees): relative energy (eV)
0: 0.000
15: 0.004
30: 0.020
45: 0.059
60: 0.115
75: 0.169
90: 0.192
105: 0.169
120: 0.114
135: 0.058
150: 0.020
165: 0.004
180: 0.000
195: 0.004
210: 0.020
225: 0.058
240: 0.114
255: 0.169
270: 0.192
285: 0.169
300: 0.115
315: 0.059
330: 0.020
345: 0.004

O=C1C=CC[C@@H](Cc2ccccc2)C1:

C5-C6-C7-C8 angle (degrees): relative energy (eV)
0: 0.206
15: 0.183
30: 0.118
45: 0.055
60: 0.022
75: 0.038
90: 0.094
105: 0.166
120: 0.213
135: 0.198
150: 0.133
165: 0.061
180: 0.018
195: 0.022
210: 0.068
225: 0.131
240: 0.169
255: 0.146
270: 0.084
285: 0.024
300: 0.000
315: 0.025
330: 0.091
345: 0.165

O=[N+]([O-])[C@@H]1CS1:

O1-N2-C4-C5 angle (degrees): relative energy (eV)
0: 0.023
15: 0.003
30: 0.000
45: 0.016
60: 0.045
75: 0.080
90: 0.111
105: 0.134
120: 0.143
135: 0.131
150: 0.098
165: 0.056
180: 0.023
195: 0.003
210: 0.000
225: 0.013
240: 0.040
255: 0.076
270: 0.110
285: 0.135
300: 0.142
315: 0.127
330: 0.094
345: 0.056

CNC(=O)CF:

N2-C3-C5-F6 angle (degrees): relative energy (eV)
0: 0.000
15: 0.011
30: 0.046
45: 0.102
60: 0.164
75: 0.212
90: 0.238
105: 0.249
120: 0.249
135: 0.245
150: 0.240
165: 0.242
180: 0.247
195: 0.242
210: 0.240
225: 0.245
240: 0.249
255: 0.249
270: 0.238
285: 0.212
300: 0.164
315: 0.102
330: 0.046
345: 0.011